Geometry and vibrations (computed, isolated molecules, Å, at the energy minimum)

CN(C)[C@@H]1[C@H](C(C)(C)C)NCC[C@@]1(C)S, C12H26N2S

41
CN(C)[C@@H]1[C@H](C(C)(C)C)NCC[C@@]1(C)S
H 1.366 0.722 0.602
C 0.297 0.241 2.792
C -1.274 -1.124 1.599
H -1.335 -0.390 -2.311
H -0.506 0.624 3.426
H 0.762 -0.598 3.326
H 0.018 2.505 0.923
H -2.812 0.723 -0.706
H 1.229 -2.314 2.001
H -1.582 3.149 -2.308
H -2.066 -0.764 2.259
H 0.800 0.609 -1.629
H 0.923 2.880 -0.556
S 2.961 -0.896 -0.962
H 1.409 -3.205 -0.988
C -1.077 2.182 -2.321
N -0.824 -0.726 -1.506
H 1.043 1.028 2.682
H 0.794 -1.502 -2.654
C 2.048 -1.958 1.376
H -2.801 2.449 -0.336
H -0.023 -2.827 -0.036
C 0.649 -0.064 0.359
C -0.037 0.380 -0.951
C 0.040 -1.825 -1.921
C 1.512 -1.343 0.091
C -2.239 1.519 -0.231
H -1.702 1.506 -2.907
H 2.629 -1.236 1.949
H -0.125 2.303 -2.840
H -0.592 3.714 -0.206
H 3.608 -0.203 -0.018
C -0.866 1.685 -0.885
H 2.693 -2.802 1.137
N -0.253 -0.104 1.501
C 0.731 -2.400 -0.698
H -0.572 -2.594 -2.393
H -0.907 -2.071 2.025
C -0.076 2.755 -0.133
H -1.699 -1.318 0.620
H -2.142 1.288 0.826

Frequencies (harmonic, cm-1): 70, 90, 118, 128, 161, 168, 192, 210, 226, 228, 237, 264, 274, 287, 289, 296, 306, 324, 333, 338, 355, 361, 372, 394, 413, 450, 464, 473, 502, 571, 670, 711, 770, 797, 837, 860, 880, 921, 934, 941, 953, 958, 958, 1004, 1024, 1037, 1045, 1054, 1078, 1088, 1117, 1134, 1146, 1163, 1171, 1180, 1203, 1226, 1246, 1249, 1272, 1282, 1299, 1325, 1345, 1367, 1381, 1383, 1396, 1398, 1408, 1418, 1422, 1428, 1446, 1472, 1479, 1481, 1485, 1487, 1490, 1494, 1500, 1504, 1506, 1512, 1516, 1523, 1525, 1532, 1539, 2694, 2938, 2941, 2953, 2964, 3021, 3024, 3034, 3034, 3038, 3041, 3045, 3054, 3078, 3093, 3094, 3097, 3101, 3102, 3105, 3114, 3117, 3122, 3145, 3152, 3531
Zero-point energy: 233.7 kcal/mol
Entropy at 298.15 K (vibrations below 60 cm^-1 counted as 60): 537.3 J/(mol K)
Rotational constants (GHz): 0.689, 0.471, 0.399

CN(C)[C@@H]1[C@H](C(C)(C)C)NCC[C@]1(C)S, C12H26N2S

41
CN(C)[C@@H]1[C@H](C(C)(C)C)NCC[C@]1(C)S
H 2.414 0.401 1.142
N -1.602 0.706 0.273
H -1.345 -1.463 1.270
C 0.040 0.029 -2.945
H -0.231 -2.556 2.097
H -2.166 -1.661 -0.905
H 0.500 -0.185 2.628
H 1.638 -3.227 -0.089
H -0.454 -0.298 -3.860
H 0.417 3.490 0.387
H -0.248 1.064 -2.768
C -1.873 -0.850 -1.567
H -3.396 0.419 -0.741
H 1.436 -0.233 -0.834
C 0.541 1.495 1.255
H -1.958 1.542 0.715
H 2.614 -1.756 0.024
H -0.925 3.116 1.475
H -0.474 -2.614 -3.391
C 1.789 -2.301 0.480
H -2.369 -1.015 -2.527
C -0.168 0.861 0.033
H -0.004 1.585 -0.784
H -0.859 -2.998 0.504
C 0.166 0.848 2.589
C 0.427 -0.470 -0.489
H 2.355 1.836 0.102
C 2.056 1.426 1.069
S 0.166 -2.587 -2.215
C -2.331 0.471 -0.966
H -2.186 1.286 -1.691
H 0.642 1.401 3.401
C 0.145 2.976 1.311
C -0.356 -0.883 -1.782
H 1.116 -0.008 -3.110
H -0.911 0.867 2.754
H 2.549 2.012 1.846
N 0.615 -1.456 0.559
H 2.089 -2.584 1.493
H 0.661 3.469 2.136
C -0.522 -2.155 1.123

Frequencies (harmonic, cm-1): 71, 85, 116, 121, 163, 183, 208, 213, 223, 229, 242, 252, 259, 269, 279, 294, 306, 308, 321, 338, 354, 359, 370, 393, 400, 435, 454, 500, 538, 548, 680, 724, 771, 812, 830, 872, 882, 908, 935, 943, 955, 959, 964, 1004, 1010, 1024, 1038, 1054, 1080, 1088, 1123, 1133, 1134, 1156, 1175, 1180, 1196, 1226, 1248, 1250, 1276, 1278, 1295, 1325, 1346, 1362, 1370, 1377, 1396, 1397, 1409, 1418, 1427, 1429, 1446, 1474, 1479, 1481, 1484, 1488, 1489, 1497, 1502, 1505, 1506, 1510, 1518, 1522, 1528, 1531, 1541, 2690, 2911, 2947, 2965, 2978, 3020, 3024, 3034, 3035, 3036, 3040, 3045, 3058, 3077, 3092, 3092, 3101, 3106, 3106, 3109, 3118, 3124, 3125, 3148, 3149, 3538
Zero-point energy: 233.7 kcal/mol
Entropy at 298.15 K (vibrations below 60 cm^-1 counted as 60): 538.8 J/(mol K)
Rotational constants (GHz): 0.777, 0.448, 0.379